**Calculated enthalpies of homolysis (isolated molecules, 298.15 K, ±0.5 kcal/mol)**

**COC(=O)c1ccnc(S)c1**

bond: radicals formed | enthalpy of homolysis (kcal/mol)
C-S: COC(=O)c1c[c]ncc1 + [SH] (sulfanyl radical) | 85.2
S-H: COC(=O)c1ccnc([S])c1 + [H] (hydrogen atom) | 86.5
C-O: [CH3] (methyl radical) + [O]C(=O)c1ccnc(S)c1 | 89.0
C-H: [CH2]OC(=O)c1ccnc(S)c1 + [H] (hydrogen atom) | 99.5
C-O: C[O] (methoxy radical) + O=[C]c1ccnc(S)c1 | 101.7
C-C: CO[C]=O + Sc1c[c]ccn1 | 105.8
C-H: COC(=O)c1c[c]nc(S)c1 + [H] (hydrogen atom) | 108.3
C-H: COC(=O)c1[c]c(S)ncc1 + [H] (hydrogen atom) | 114.6
C-H: COC(=O)c1[c]cnc(S)c1 + [H] (hydrogen atom) | 115.3

**COC(=O)c1ccnc(SC)c1**

C-S: COC(=O)c1ccnc([S])c1 + [CH3] (methyl radical) | 74.4
C-S: COC(=O)c1c[c]ncc1 + C[S] | 84.8
C-O: [CH3] (methyl radical) + CSc1cc(C([O])=O)ccn1 | 88.7
C-H: [CH2]Sc1cc(C(=O)OC)ccn1 + [H] (hydrogen atom) | 94.7
C-H: [CH2]OC(=O)c1ccnc(SC)c1 + [H] (hydrogen atom) | 99.4
C-O: C[O] (methoxy radical) + CSc1cc([C]=O)ccn1 | 101.5
C-C: CO[C]=O + CSc1c[c]ccn1 | 105.9
C-H: COC(=O)c1c[c]nc(SC)c1 + [H] (hydrogen atom) | 108.2
C-H: COC(=O)c1[c]c(SC)ncc1 + [H] (hydrogen atom) | 114.6
C-H: COC(=O)c1[c]cnc(SC)c1 + [H] (hydrogen atom) | 115.3